## Enthalpies of homolysis of CS(=O)(=O)n1cccc1 (computed, isolated molecules, 298.15 K, ±0.5 kcal/mol)

bond: radicals formed; enthalpy of homolysis (kcal/mol)
N-S: C[S](=O)=O + C1=C[N]C=C1; 63.7
C-S: methyl radical, [CH3] + O=[S](=O)n1cccc1; 76.8
C-H: [CH2]S(=O)(=O)n1cccc1 + hydrogen atom, [H]; 104.3
C-H: CS(=O)(=O)n1c[c]cc1 + hydrogen atom, [H]; 119.5
C-H: CS(=O)(=O)n1[c]ccc1 + hydrogen atom, [H]; 121.6